Computed positions (Å), relaxed molecules. Atoms in the order of the SMILES, hydrogens last

atom,x (Å),y (Å),z (Å)
O1,0.852,-0.646,-2.763
C2,0.927,-1.452,-1.876
O3,0.873,-2.782,-2.084
C4,1.112,-1.141,-0.413
C5,1.004,0.328,-0.136
C6,0.244,0.821,0.804
C7,-0.539,1.312,1.729
C8,-1.946,1.697,1.426
F9,-2.806,0.971,2.191
F10,-2.153,3.001,1.753
H11,0.773,-2.906,-3.037
H12,0.389,-1.712,0.166
H13,2.100,-1.514,-0.136
H14,1.587,1.000,-0.753
H15,-0.202,1.466,2.746
H16,-2.213,1.557,0.381

Bonds of each atom but hydrogen, with their lengths:
O1: C2 1.201
C2: O1 1.201, O3 1.347, C4 1.507
O3: C2 1.347, H11 0.966
C4: C2 1.507, C5 1.499, H12 1.088, H13 1.092
C5: C4 1.499, C6 1.305, H14 1.083
C6: C5 1.305, C7 1.308
C7: C6 1.308, C8 1.490, H15 1.082
C8: C7 1.490, F9 1.361, F10 1.360, H16 1.088
F9: C8 1.361
F10: C8 1.360

Double bonds: O1=C2, C5=C6, C6=C7

SMILES: O=C(O)CC=C=CC(F)F

---

atom,x (Å),y (Å),z (Å)
C1,-1.903,1.063,-0.910
O2,-0.988,0.538,0.053
C3,0.333,0.457,-0.382
O4,0.485,-0.327,-1.527
C5,0.836,1.807,-0.773
N6,1.215,2.871,-1.008
C7,1.154,-0.031,0.818
C8,0.519,-1.215,1.551
C9,0.283,-2.356,0.667
N10,0.096,-3.206,-0.094
H11,-1.656,2.098,-1.146
H12,-1.891,0.466,-1.818
H13,-2.880,1.017,-0.446
H14,0.263,-1.241,-1.310
H15,1.245,0.790,1.527
H16,2.150,-0.282,0.457
H17,1.174,-1.534,2.359
H18,-0.436,-0.920,1.981

Bonds of each atom but hydrogen, with their lengths:
C1: O2 1.428, H11 1.090, H12 1.087, H13 1.083
O2: C1 1.428, C3 1.393
C3: O2 1.393, O4 1.396, C5 1.493, C7 1.534
O4: C3 1.396, H14 0.965
C5: C3 1.493, N6 1.154
N6: C5 1.154
C7: C3 1.534, C8 1.530, H15 1.089, H16 1.089
C8: C7 1.530, C9 1.463, H17 1.088, H18 1.088
C9: C8 1.463, N10 1.156
N10: C9 1.156

Triple bonds: C5#N6, C9#N10

SMILES: CO[C@@](O)(C#N)CCC#N

---

atom,x (Å),y (Å),z (Å)
C1,0.282,-2.350,-0.003
S2,-0.360,-1.017,-0.967
O3,-1.734,-0.831,-0.600
O4,0.004,-1.255,-2.330
C5,0.542,0.367,-0.406
C6,-0.104,1.327,0.260
N7,0.566,2.484,0.671
N8,-0.145,3.316,1.263
N9,-0.664,4.155,1.811
H10,0.056,-2.174,1.043
H11,-0.220,-3.245,-0.362
H12,1.353,-2.427,-0.174
H13,1.585,0.426,-0.679
H14,-1.161,1.226,0.477

Bonds of each atom but hydrogen, with their lengths:
C1: S2 1.766, H10 1.085, H11 1.087, H12 1.087
S2: C1 1.766, O3 1.434, O4 1.431, C5 1.745
O3: S2 1.434
O4: S2 1.431
C5: S2 1.745, C6 1.335, H13 1.080
C6: C5 1.335, N7 1.399, H14 1.084
N7: C6 1.399, N8 1.244
N8: N7 1.244, N9 1.129
N9: N8 1.129

Double bonds: S2=O3, S2=O4, C5=C6, N7=N8, N8=N9

SMILES: CS(=O)(=O)/C=C/N=[N+]=[N-]

---

atom,x (Å),y (Å),z (Å)
C1,-1.386,2.606,2.485
C2,-0.271,1.909,2.280
C3,-0.200,0.415,2.277
C4,0.240,-0.151,0.930
C5,0.496,-1.627,1.028
C6,-0.245,-2.568,0.452
O7,-0.792,0.163,0.005
C8,-0.468,0.216,-1.307
C9,0.690,-0.093,-1.896
C10,0.848,0.048,-3.373
O11,1.086,-1.202,-4.013
H12,-2.329,2.108,2.666
H13,-1.385,3.686,2.474
H14,0.659,2.437,2.091
H15,0.515,0.073,3.030
H16,-1.171,-0.015,2.527
H17,1.158,0.358,0.615
H18,1.343,-1.903,1.647
H19,-1.090,-2.310,-0.171
H20,-0.016,-3.615,0.588
H21,-1.310,0.577,-1.884
H22,1.526,-0.496,-1.341
H23,1.716,0.658,-3.619
H24,-0.034,0.539,-3.796
H25,0.418,-1.814,-3.695

Bonds of each atom but hydrogen, with their lengths:
C1: C2 1.331, H12 1.082, H13 1.080
C2: C1 1.331, C3 1.496, H14 1.086
C3: C2 1.496, C4 1.526, H15 1.093, H16 1.091
C4: C3 1.526, C5 1.501, O7 1.421, H17 1.096
C5: C4 1.501, C6 1.329, H18 1.085
C6: C5 1.329, H19 1.081, H20 1.080
O7: C4 1.421, C8 1.352
C8: O7 1.352, C9 1.335, H21 1.083
C9: C8 1.335, C10 1.492, H22 1.081
C10: C9 1.492, O11 1.424, H23 1.089, H24 1.095
O11: C10 1.424, H25 0.960

Double bonds: C1=C2, C5=C6, C8=C9

SMILES: C=CC[C@@H](C=C)O/C=C/CO